# Conformers (calculated, gas phase, atoms numbered as in the SMILES, hydrogens last, ±0.004 eV)

## OCCSCB(O)O

| conformer | shape | relative energy (eV) |
| --- | --- | --- |
| 1 | H9-O1-C2-C3 50°; O1-C2-C3-S4 -59°; C2-C3-S4-C5 -70°; C3-S4-C5-B6 -157°; S4-C5-B6-O7 -155° | 0.000 |
| 2 | H9-O1-C2-C3 69°; O1-C2-C3-S4 177°; C2-C3-S4-C5 -79°; C3-S4-C5-B6 -71°; S4-C5-B6-O7 163° | 0.060 |
| 3 | H9-O1-C2-C3 72°; O1-C2-C3-S4 178°; C2-C3-S4-C5 73°; C3-S4-C5-B6 154°; S4-C5-B6-O7 -25° | 0.090 |

## OCCSCOC(F)(F)F

| conformer | shape | relative energy (eV) |
| --- | --- | --- |
| 1 | H11-O1-C2-C3 69°; O1-C2-C3-S4 -72°; C2-C3-S4-C5 80°; C3-S4-C5-O6 -88°; S4-C5-O6-C7 -174°; hydrogen bond O1-H···O6 2.04 Å | 0.000 |
| 2 | H11-O1-C2-C3 54°; O1-C2-C3-S4 -60°; C2-C3-S4-C5 -76°; C3-S4-C5-O6 -70°; S4-C5-O6-C7 169° | 0.011 |
| 3 | H11-O1-C2-C3 -177°; O1-C2-C3-S4 67°; C2-C3-S4-C5 -84°; C3-S4-C5-O6 -73°; S4-C5-O6-C7 168° | 0.043 |
| 4 | H11-O1-C2-C3 56°; O1-C2-C3-S4 -67°; C2-C3-S4-C5 147°; C3-S4-C5-O6 70°; S4-C5-O6-C7 -175° | 0.062 |
| 5 | H11-O1-C2-C3 -179°; O1-C2-C3-S4 -179°; C2-C3-S4-C5 81°; C3-S4-C5-O6 71°; S4-C5-O6-C7 -170° | 0.089 |

## OCCSC[SiH3]

| conformer | shape | relative energy (eV) |
| --- | --- | --- |
| 1 | H7-O1-C2-C3 48°; O1-C2-C3-S4 -58°; C2-C3-S4-C5 -71°; C3-S4-C5-Si6 -176° | 0.000 |
| 2 | H7-O1-C2-C3 -50°; O1-C2-C3-S4 58°; C2-C3-S4-C5 76°; C3-S4-C5-Si6 81° | 0.019 |
| 3 | H7-O1-C2-C3 65°; O1-C2-C3-S4 -55°; C2-C3-S4-C5 97°; C3-S4-C5-Si6 -166° | 0.050 |
| 4 | H7-O1-C2-C3 64°; O1-C2-C3-S4 -56°; C2-C3-S4-C5 98°; C3-S4-C5-Si6 81° | 0.056 |
| 5 | H7-O1-C2-C3 52°; O1-C2-C3-S4 -66°; C2-C3-S4-C5 154°; C3-S4-C5-Si6 -176° | 0.061 |

## OCCSCc1ccccc1

| conformer | shape | relative energy (eV) |
| --- | --- | --- |
| 1 | H12-O1-C2-C3 -46°; O1-C2-C3-S4 56°; C2-C3-S4-C5 69°; C3-S4-C5-C6 58°; S4-C5-C6-C7 64° | 0.000 |
| 2 | H12-O1-C2-C3 -58°; O1-C2-C3-S4 57°; C2-C3-S4-C5 91°; C3-S4-C5-C6 -58°; S4-C5-C6-C7 110° | 0.031 |
| 3 | H12-O1-C2-C3 48°; O1-C2-C3-S4 -57°; C2-C3-S4-C5 -73°; C3-S4-C5-C6 -177°; S4-C5-C6-C7 86° | 0.062 |
| 4 | H12-O1-C2-C3 -175°; O1-C2-C3-S4 69°; C2-C3-S4-C5 -81°; C3-S4-C5-C6 -59°; S4-C5-C6-C7 -73° | 0.071 |
| 5 | H12-O1-C2-C3 52°; O1-C2-C3-S4 -67°; C2-C3-S4-C5 160°; C3-S4-C5-C6 59°; S4-C5-C6-C7 -111° | 0.072 |

## OCSCC(F)F

| conformer | shape | relative energy (eV) |
| --- | --- | --- |
| 1 | H8-O1-C2-S3 67°; O1-C2-S3-C4 -90°; C2-S3-C4-C5 79°; S3-C4-C5-F6 173° | 0.000 |
| 2 | H8-O1-C2-S3 -56°; O1-C2-S3-C4 -63°; C2-S3-C4-C5 -88°; S3-C4-C5-F6 174° | 0.038 |
| 3 | H8-O1-C2-S3 57°; O1-C2-S3-C4 62°; C2-S3-C4-C5 89°; S3-C4-C5-F6 -58° | 0.042 |
| 4 | H8-O1-C2-S3 88°; O1-C2-S3-C4 -48°; C2-S3-C4-C5 -67°; S3-C4-C5-F6 71° | 0.054 |
| 5 | H8-O1-C2-S3 -56°; O1-C2-S3-C4 -65°; C2-S3-C4-C5 176°; S3-C4-C5-F6 175° | 0.089 |

## OCSCC1CC1

| conformer | shape | relative energy (eV) |
| --- | --- | --- |
| 1 | H8-O1-C2-S3 -53°; O1-C2-S3-C4 -60°; C2-S3-C4-C5 -64°; S3-C4-C5-C6 91° | 0.000 |
| 2 | H8-O1-C2-S3 -53°; O1-C2-S3-C4 -65°; C2-S3-C4-C5 -75°; S3-C4-C5-C6 -81° | 0.042 |
| 3 | H8-O1-C2-S3 53°; O1-C2-S3-C4 67°; C2-S3-C4-C5 -180°; S3-C4-C5-C6 152° | 0.044 |
| 4 | H8-O1-C2-S3 48°; O1-C2-S3-C4 72°; C2-S3-C4-C5 -72°; S3-C4-C5-C6 -78° | 0.047 |
| 5 | H8-O1-C2-S3 -46°; O1-C2-S3-C4 -73°; C2-S3-C4-C5 82°; S3-C4-C5-C6 -163° | 0.077 |